Bonds broken and formed, calculated (gas phase, 298.15 K, bond dissociation enthalpies in kcal/mol, from a machine-learned potential, ±0.5 kcal/mol):

NCC(C=O)COC(F)(F)F + chloromethane (CCl) -> CC(C=O)CN + FC(F)(F)OCCl
Broken: C-C in NCC(C=O)COC(F)(F)F 81.5, C-Cl in chloromethane (CCl) 83.6
Formed: C-C in CC(C=O)CN 81.4, C-Cl in FC(F)(F)OCCl 81.9
ΔH = 165.1 - 163.3 = 1.8 kcal/mol

CC(S)CCc1ccccc1 + hydrogen ([H][H]) -> CCC(C)S + benzene (c1ccccc1)
Broken: C-C in CC(S)CCc1ccccc1 103.6, H-H in hydrogen ([H][H]) 104.1
Formed: C-H in CCC(C)S 101.4, C-H in benzene (c1ccccc1) 112.6
ΔH = 207.7 - 214.0 = -6.3 kcal/mol

CC(=O)OC(C)C(C)(C)C + bromine (BrBr) -> CC(=O)OC(C)Br + CC(C)(C)Br
Broken: C-C in CC(=O)OC(C)C(C)(C)C 85.4, Br-Br in bromine (BrBr) 46.0
Formed: C-Br in CC(=O)OC(C)Br 68.8, C-Br in CC(C)(C)Br 71.1
ΔH = 131.4 - 139.9 = -8.5 kcal/mol